Computed bond strengths (gas phase, 298.15 K, ±2 kJ/mol)

**FCCCC(F)(F)F**

bond: radicals formed, bond dissociation enthalpy (kJ/mol)
C-C: [CH2]F + [CH2]CC(F)(F)F, 388
C-C: [CH2]CF + [CH2]C(F)(F)F, 393
C-H: F[CH]CCC(F)(F)F + [H], 418
C-H: FC[CH]CC(F)(F)F + [H], 422
C-C: [CH2]CCF + F[C](F)F, 425
C-H: FCC[CH]C(F)(F)F + [H], 429
C-F: [F] + [CH2]CCC(F)(F)F, 473
C-F: FCCC[C](F)F + [F], 534

**FCCCCCCl**

C-Cl: [CH2]CCCCF + [Cl], 356
C-C: [CH2]CCCF + [CH2]Cl, 371
C-C: [CH2]CCF + [CH2]CCl, 373
C-C: [CH2]CF + [CH2]CCCl, 378
C-C: [CH2]F + [CH2]CCCCl, 384
C-H: FCCCC[CH]Cl + [H], 408
C-H: FCCC[CH]CCl + [H], 410
C-H: F[CH]CCCCCl + [H], 416
C-H: FCC[CH]CCCl + [H], 417
C-H: FC[CH]CCCCl + [H], 418
C-F: [F] + [CH2]CCCCCl, 474

**FCCCCCc1ccccc1**

C-C: [CH2]CCCF + [CH2]c1ccccc1, 324
C-H: FCCCC[CH]c1ccccc1 + [H], 369
C-C: [CH2]CCF + [CH2]Cc1ccccc1, 376
C-C: [CH2]CF + [CH2]CCc1ccccc1, 378
C-C: [CH2]F + [CH2]CCCc1ccccc1, 384
C-H: FCC[CH]CCc1ccccc1 + [H], 413
C-H: FCCC[CH]Cc1ccccc1 + [H], 416
C-H: F[CH]CCCCc1ccccc1 + [H], 417
C-H: FC[CH]CCCc1ccccc1 + [H], 417
C-C: [CH2]CCCCF + [c]1ccccc1, 430
C-H: FCCCCCc1[c]cccc1 + [H], 470
C-H: FCCCCCc1c[c]ccc1 + [H], 470
C-H: FCCCCCc1cc[c]cc1 + [H], 472
C-F: [F] + [CH2]CCCCc1ccccc1, 474

**FCCCCS**

C-S: [CH2]CCCF + [SH], 313
C-C: [CH2]CCF + [CH2]S, 349
S-H: FCCCC[S] + [H], 363
C-C: [CH2]CF + [CH2]CS, 374
C-C: [CH2]F + [CH2]CCS, 385
C-H: FCCC[CH]S + [H], 392
C-H: FCC[CH]CS + [H], 410
C-H: F[CH]CCCS + [H], 416
C-H: FC[CH]CCS + [H], 419
C-F: [F] + [CH2]CCCS, 474

**FCCCCc1cccs1**

C-C: [CH2]CCF + [CH2]c1cccs1, 314
C-H: FCCC[CH]c1cccs1 + [H], 355
C-C: [CH2]CF + [CH2]Cc1cccs1, 380
C-C: [CH2]F + [CH2]CCc1cccs1, 385
C-H: F[CH]CCCc1cccs1 + [H], 415
C-H: FCC[CH]Cc1cccs1 + [H], 416
C-H: FC[CH]CCc1cccs1 + [H], 419
C-C: [CH2]CCCF + [c]1cccs1, 453
C-F: [F] + [CH2]CCCc1cccs1, 473
C-H: FCCCCc1c[c]cs1 + [H], 481
C-H: FCCCCc1[c]ccs1 + [H], 482
C-H: FCCCCc1cc[c]s1 + [H], 492

**Fc1ccc(CCCBr)cc1**

C-Br: [CH2]CCc1ccc(F)cc1 + [Br], 303
C-C: [CH2]c1ccc(F)cc1 + [CH2]CBr, 320
C-H: Fc1ccc([CH]CCBr)cc1 + [H], 376
C-C: [CH2]Cc1ccc(F)cc1 + [CH2]Br, 382
C-H: Fc1ccc(C[CH]CBr)cc1 + [H], 404
C-H: Fc1ccc(CC[CH]Br)cc1 + [H], 415
C-C: Fc1cc[c]cc1 + [CH2]CCBr, 438
C-H: Fc1c[c]c(CCCBr)cc1 + [H], 471
C-H: Fc1[c]cc(CCCBr)cc1 + [H], 481
C-F: [F] + BrCCCc1cc[c]cc1, 530